## Computed reaction thermochemistry (gas phase, 298.15 K, machine-learned potential, ±0.7 kcal/mol)

| reaction | reaction enthalpy (kcal/mol) |
| --- | --- |
| N#Cc1cc(N)no1 + methane (C) -> hydrogen cyanide (C#N) + Cc1cc(N)no1 | 0.4 |
| N#CCc1ccc(F)cc1 + chlorine (ClCl) -> N#CCc1ccc(F)c(Cl)c1 + hydrogen chloride (Cl) | -26.2 |
| CC(C)C(C[N+](=O)[O-])C(=O)NCC(N)=O + methane (C) -> CC(C)CC(=O)NCC(N)=O + CC[N+](=O)[O-] | 2.4 |
| CC(=O)CC=NOC(=O)CC#N + hydrogen ([H][H]) -> CC(=O)CCNOC(=O)CC#N | -18.3 |